**Isomers of C6H10O4S, computed (isolated molecules, 298.15 K, ±0.2 kcal/mol)**

isomer	ΔH relative to the lowest isomer listed (kcal/mol)
C[C@@H]1C[C@@H](S(C)(=O)=O)OC1=O	0.0
C[C@@H]1C[C@H](S(C)(=O)=O)OC1=O	1.3